**Geometry, computed (isolated molecules, Å, at the energy minimum)**

37
C13H22S2
H 0.5885 1.5819 2.8230
C -0.6533 1.0699 0.3313
H 0.2350 3.0012 0.4042
H -1.4286 2.5379 1.6857
H -2.2388 0.9949 1.8260
C 0.4298 -2.3138 -1.3989
C 1.7092 -0.2025 -1.3649
H -0.3589 -0.4139 -1.9344
H -1.4259 1.2847 -0.4164
S -1.1168 -3.2333 -1.4226
H 2.2323 -0.1169 -0.4136
C -0.3709 -0.4582 0.2104
H 1.4883 -0.4195 1.3433
C 0.5266 -0.9294 1.3687
H 2.7584 1.5243 -2.0426
C -0.3897 1.1017 2.8858
H -0.8561 1.4195 3.8171
H 1.5027 0.9957 -3.1372
H 2.3046 -0.9046 -1.9531
C -1.2618 1.4577 1.6924
H -0.1815 2.1374 -2.0118
H 1.1150 -2.7659 -0.6784
H 1.1786 3.1771 -1.6875
H -1.1546 -3.1193 0.9777
C 0.3059 -0.8043 -1.1546
H 1.4265 1.7387 0.5298
H -2.2347 -0.8962 1.2071
C 0.7788 2.1811 -1.4922
C 0.5109 2.0227 0.0050
C -1.7474 -1.1553 0.2692
C -1.7354 -2.6698 0.1711
H -2.7510 -3.0558 0.2513
C 1.7358 1.1428 -2.0803
H -2.3596 -0.7597 -0.5457
S -0.1582 -0.6837 3.0228
H 0.8637 -2.4706 -2.3864
H 0.7327 -1.9964 1.2984
SMILES: C1CC[C@H]2CSCC[C@@]23CSCC[C@H]3C1

27
C9H16S2
H 2.8089 -0.1752 0.0772
H -2.1966 0.0239 -0.9124
H -0.9803 -0.0092 1.8595
S 2.2642 2.5982 0.3493
H 1.4651 0.8635 1.8402
H -3.0506 -2.2219 -0.1291
C -0.9430 -2.4031 -0.3026
C 0.0340 0.9538 0.2290
C 0.9984 1.6176 1.2036
C 2.4620 1.5568 -1.1259
H 0.2240 -0.3332 -1.4873
C -2.1688 -1.7546 0.3186
H -0.9399 -3.4733 -0.0948
H -0.2363 1.7013 -0.5254
C -1.2453 0.5578 0.9638
H -2.1938 -1.9883 1.3856
H -1.7076 1.4851 1.3084
H -0.9503 -2.2832 -1.3883
C 0.7303 -0.1959 -0.5286
C -2.2690 -0.2409 0.1474
H 3.4844 1.7089 -1.4661
S 0.6572 -1.8106 0.2975
H -3.2698 0.0578 0.4626
H 1.7908 1.8963 -1.9158
H 2.5500 -0.5423 -1.6173
H 0.4688 2.3168 1.8495
C 2.2131 0.0939 -0.7985
SMILES: C1CC[C@H]2CSCC[C@H]2SC1

28
C9H17NS
C 0.4039 -0.4352 -1.5523
C 1.0310 0.9309 -1.8405
H -1.4180 0.4316 -0.8400
C -0.7527 -0.3898 -0.5477
H 0.0804 1.9761 0.6535
H 2.2896 -0.1020 0.6987
H 0.2402 1.6837 -1.7954
H 0.0063 -0.8395 -2.4860
H -1.8592 -1.8649 -1.6779
H -1.6382 -2.0542 2.2175
C -0.3151 -0.1342 0.9028
S -3.0707 -1.6729 0.3305
H -0.9338 -2.5353 -0.3360
H -3.0575 -1.0808 2.6250
H 2.6720 1.5317 1.1601
H -2.0141 0.7623 1.5906
H 1.1660 -1.1460 -1.2159
C -1.5525 -1.6886 -0.6469
H 0.2684 -1.0056 1.2290
C 1.9861 0.9380 0.5545
C 2.1773 1.3307 -0.9106
H 3.1061 0.8820 -1.2692
H 1.4009 0.9506 -2.8666
C -2.2596 -1.2166 1.8984
N -1.4403 -0.0366 1.8373
H 2.3153 2.4117 -0.9802
H 0.6033 1.2740 2.1713
C 0.5649 1.0990 1.0960
SMILES: C1CC[C@H]2CSCN[C@@H]2CC1

26
C8H15NOS
N 1.4563 1.1134 -1.1605
C 2.6560 0.3522 -1.3664
H -2.8955 -1.3300 -0.2502
C -2.0911 -0.8249 0.2871
H 3.3727 0.6004 -0.5823
H 2.4206 -1.1683 1.0099
H -2.7328 1.0632 -0.5299
H -0.9571 1.1446 1.9430
C -0.7648 -1.0755 -0.4283
H 0.1411 -0.6361 1.4544
H -2.0407 -1.2904 1.2761
S 2.4181 -1.4581 -1.3576
H -3.3341 0.7364 1.0873
H 1.4934 1.2082 0.8938
H 1.3988 -2.5093 0.5003
C 0.7975 0.8791 0.1073
O -0.3197 1.7341 0.0498
C -2.4567 0.6477 0.4418
H -0.7733 -0.6000 -1.4113
C 1.6649 -1.4761 0.2830
C 0.4257 -0.5850 0.3977
H 3.0935 0.6055 -2.3284
H 0.7928 0.9558 -1.9092
C -1.3546 1.5337 1.0010
H -0.6547 -2.1462 -0.6121
H -1.7565 2.5257 1.2037
SMILES: C1CC[C@H]2CSCN[C@H]2OC1

26
C8H15NOS
H 1.9151 2.0854 -1.6310
H 1.4256 -1.8341 1.2537
H -1.5587 -0.2453 -2.2240
H -1.5570 -1.1461 1.6558
C -1.2396 -1.7400 0.7938
H 3.0384 -0.1002 1.2551
H 0.6793 -0.4096 1.9385
H 1.2486 1.7731 1.3041
S -2.6847 -2.0954 -0.2247
C -0.1244 -1.0125 0.0425
C 1.0563 -0.8369 1.0023
H 0.5535 2.7667 -0.7338
H -0.8759 -2.6948 1.1730
C 1.1770 1.8756 -0.8591
C 1.8759 1.5112 0.4487
C -0.6038 0.3187 -0.5445
H 0.1837 -1.6246 -0.8100
N -1.7957 0.2476 -1.3708
H 2.7755 2.1238 0.5306
H -3.7824 -0.3541 -1.4095
H 2.6008 -0.3270 -0.4287
H -0.8197 1.0226 0.2720
C -2.9311 -0.3621 -0.7335
H -3.1913 0.2163 0.1545
O 0.4057 0.8150 -1.3899
C 2.2288 0.0267 0.5348
SMILES: C1CC[C@H]2CSCN[C@@H]2OC1

27
C9H16OS
C 0.0567 0.6030 -0.3900
O -0.1059 2.3607 1.2630
H 0.2039 -1.0908 -3.4147
H 0.4123 -1.3575 2.4693
H 1.1730 -2.8452 -1.9104
H 1.1781 0.1834 2.0912
C -0.3424 0.2675 -1.8263
H 1.5578 -0.4818 -2.4789
H -0.7743 2.5667 -0.6381
S -1.0906 0.3935 2.8573
C -0.0418 -0.6494 0.4858
H 1.1049 0.9278 -0.3938
C -0.7455 1.7885 0.1261
H -0.2673 1.1637 -2.4462
C -0.7238 2.1420 2.4955
C 0.8688 -1.7403 -0.0791
H -1.0750 -1.0133 0.4314
H -0.0370 2.5358 3.2399
H -0.5079 -2.5116 -1.5314
C 0.5281 -0.8431 -2.4031
C 0.4985 -2.0830 -1.5179
H -1.3927 -0.0433 -1.8431
H 0.8048 -2.6319 0.5485
C 0.2673 -0.4025 1.9625
H -1.6854 2.6575 2.5776
H 1.9080 -1.3965 -0.0384
H -1.7728 1.5001 0.3632
SMILES: C1CC[C@H]2CSCOC[C@@H]2C1